## Reaction enthalpies from bond strengths, computed (gas phase, 298.15 K, bond dissociation enthalpies in kJ/mol, ±2 kJ/mol)

BrC=CBr + F → FC=CBr + Br; broken C-Br in BrC=CBr 325.7, F-H in F 570.3; formed C-F in FC=CBr 504.2, Br-H in Br 364.7; ΔH 896.0 - 868.9 = 27.1 kJ/mol

CSc1ccc(N(C)C)cn1 + CCl → C + CSc1ncc(N(C)C)cc1Cl; broken H-C in CSc1ccc(N(C)C)cn1 472.3, C-Cl in CCl 349.7; formed H-C in C 438.0, C-Cl in CSc1ncc(N(C)C)cc1Cl 404.7; ΔH 822.0 - 842.7 = -20.7 kJ/mol